# Isomers of C8H16O2S, computed (isolated molecules, 298.15 K, from a machine-learned potential, ±2 kJ/mol)

| isomer | enthalpy above the lowest of these (kJ/mol) |
| --- | --- |
| CSC[C@@H](OC(C)=O)C(C)C | 0.0 |
| CS[C@@H](CC(C)C)OC(C)=O | 4.0 |
| CC[C@@H]1CCC[C@H]1S(C)(=O)=O | 47.3 |
| CS[C@@H]1CC[C@@](O)(CCO)C1 | 50.5 |
| CCO[C@@H]1CC[C@@H](S)[C@@H]1CO | 85.9 |
| CC(C)(C)[C@@H]1C[C@H]1S(C)(=O)=O | 122.6 |
| C[S@@](=O)C[C@@H](C=O)C(C)(C)C | 128.9 |
| CC(C)(CS(C)(=O)=O)C1CC1 | 146.5 |